Computed bonds broken and formed (gas phase, 298.15 K, bond dissociation enthalpies in kJ/mol, from a machine-learned potential, ±2 kJ/mol)

CC(C)(C)C1CC1C#N + methane, C → neopentane, CC(C)(C)C + cyanocyclopropane, N#CC1CC1: ΔH 17.5 kJ/mol
  broken: C-C in CC(C)(C)C1CC1C#N 404.7, C-H in methane, C 438.0
  formed: C-C in neopentane, CC(C)(C)C 366.4, C-H in cyanocyclopropane, N#CC1CC1 458.8

CC(C)C1CC1O + chlorine, ClCl → hydrogen chloride, Cl + CC(CCl)C1CC1O: ΔH -120.5 kJ/mol
  broken: H-C in CC(C)C1CC1O 426.1, Cl-Cl in chlorine, ClCl 242.0
  formed: H-Cl in hydrogen chloride, Cl 431.1, C-Cl in CC(CCl)C1CC1O 357.5

CC1CC1Br + chloromethane, CCl → methane, C + ClCC1CC1Br: ΔH -15.3 kJ/mol
  broken: H-C in CC1CC1Br 413.3, C-Cl in chloromethane, CCl 349.7
  formed: H-C in methane, C 438.0, C-Cl in ClCC1CC1Br 340.3

CC1CC1CCO + ammonia, N → ethanolamine, NCCO + methylcyclopropane, CC1CC1: ΔH 39.8 kJ/mol
  broken: C-C in CC1CC1CCO 414.6, N-H in ammonia, N 448.6
  formed: C-N in ethanolamine, NCCO 368.7, C-H in methylcyclopropane, CC1CC1 454.7